A relaxed molecule, calculated positions (Å). Atoms in no particular order

Positions:
H1 -0.640 0.020 -4.539
C2 -0.176 -1.658 -0.379
C3 1.332 0.967 1.210
C4 -0.855 -0.271 -3.541
C5 -1.110 -0.600 -2.411
C6 1.045 0.343 -0.143
H7 2.142 0.445 1.715
C8 -1.383 -1.009 -1.034
N9 0.885 -1.092 0.024
H10 0.193 0.840 -0.608
H11 1.912 0.493 -0.788
H12 -2.208 -1.721 -1.029
C13 0.120 0.957 2.099
H14 -1.690 -0.148 -0.440
O15 0.440 1.177 3.388
O16 -1.018 0.802 1.735
H17 -0.233 -2.734 -0.232
H18 -0.392 1.182 3.877
H19 1.636 2.009 1.098

Bonds of each atom but hydrogen, with their lengths:
C2: C8 1.519, N9 1.268, H17 1.087
C3: C6 1.517, H7 1.088, C13 1.503, H19 1.091
C4: H1 1.062, C5 1.204
C5: C4 1.204, C8 1.462
C6: C3 1.517, N9 1.454, H10 1.090, H11 1.091
C8: C2 1.519, C5 1.462, H12 1.090, H14 1.090
N9: C2 1.268, C6 1.454
C13: C3 1.503, O15 1.346, O16 1.205
O15: C13 1.346, H18 0.965
O16: C13 1.205

Double bonds: C2=N9, C13=O16
Triple bond: C4#C5

SMILES: C#CC/C=N\CCC(=O)O

Atoms in the order of the SMILES: C4, C5, C8, C2, N9, C6, C3, C13, O16, O15